Computed proton affinities (isolated molecules, 298.15 K, ±1.9 kJ/mol)

CC(=O)N=CN:

ion formed: atom, proton affinity (kJ/mol)
CC(=O)[NH+]=CN: N, 944
CC(=[OH+])N=CN: O, 897

OB(O)n1cnnn1:

OB(O)n1c[nH+]nn1: N, 863
OB(O)n1cn[nH+]n1: N, 853
OB(O)n1cnn[nH+]1: N, 810

CON1CCC(N)C1:

CON1CCC([NH3+])C1: N, 958
CO[NH+]1CCC(N)C1: N, 954

CCN(C)C=O:

CCN(C)C=[OH+]: O, 895

OCCc1cc(O)on1:

OCCc1cc(O)o[nH+]1: N, 911
OCCc1cc([OH2+])on1: O, 674

COCNS(C)(=O)=O:

C[OH+]CNS(C)(=O)=O: O, 832
COCNS(C)(=O)=[OH+]: O, 829

CC(=O)CC(O)COO:

CC(=[OH+])CC(O)COO: O, 881

NNC1CCCSC1:

N[NH2+]C1CCCSC1: N, 918
[NH3+]NC1CCCSC1: N, 911
NNC1CCC[SH+]C1: S, 874

CN(C)c1ncco1:

C[NH+](C)c1ncco1: N, 876

CN(C)CN=C=S:

C[NH+](C)CN=C=S: N, 915